**Computed bond lengths and angles (isolated molecules, atoms numbered as in the SMILES, hydrogens last)**

CC#C/C=N/C(=O)Cc1ccc(OC)cc1:

{"bond": "C1-C2", "length_angstrom": 1.457}
{"bond": "C2#C3", "length_angstrom": 1.208}
{"bond": "C3-C4", "length_angstrom": 1.426}
{"bond": "C4=N5", "length_angstrom": 1.277}
{"bond": "N5-C6", "length_angstrom": 1.414}
{"bond": "C6=O7", "length_angstrom": 1.208}
{"bond": "C6-C8", "length_angstrom": 1.512}
{"bond": "C8-C9", "length_angstrom": 1.509}
{"bond": "C9:C10", "length_angstrom": 1.397}
{"bond": "C10:C11", "length_angstrom": 1.384}
{"bond": "C11:C12", "length_angstrom": 1.396}
{"bond": "C12-O13", "length_angstrom": 1.360}
{"bond": "O13-C14", "length_angstrom": 1.414}
{"bond": "C12:C15", "length_angstrom": 1.392}
{"bond": "C15:C16", "length_angstrom": 1.395}
{"bond": "C16:C9", "length_angstrom": 1.389}

{"angle": "C1-C2-C3", "value_degrees": 178.9}
{"angle": "C2-C3-C4", "value_degrees": 176.5}
{"angle": "C3-C4-N5", "value_degrees": 121.9}
{"angle": "C4-N5-C6", "value_degrees": 115.9}
{"angle": "N5-C6-O7", "value_degrees": 122.7}
{"angle": "N5-C6-C8", "value_degrees": 113.3}
{"angle": "O7-C6-C8", "value_degrees": 124.0}
{"angle": "C6-C8-C9", "value_degrees": 109.7}
{"angle": "C8-C9-C10", "value_degrees": 121.3}
{"angle": "C8-C9-C16", "value_degrees": 120.4}
{"angle": "C10-C9-C16", "value_degrees": 118.3}
{"angle": "C9-C10-C11", "value_degrees": 121.0}
{"angle": "C10-C11-C12", "value_degrees": 120.1}
{"angle": "C11-C12-O13", "value_degrees": 115.8}

CC#C/C=N\C(=O)Cc1ccc(OC)cc1:

{"bond": "C1-C2", "length_angstrom": 1.456}
{"bond": "C2#C3", "length_angstrom": 1.209}
{"bond": "C3-C4", "length_angstrom": 1.429}
{"bond": "C4=N5", "length_angstrom": 1.276}
{"bond": "N5-C6", "length_angstrom": 1.406}
{"bond": "C6=O7", "length_angstrom": 1.207}
{"bond": "C6-C8", "length_angstrom": 1.517}
{"bond": "C8-C9", "length_angstrom": 1.507}
{"bond": "C9:C10", "length_angstrom": 1.387}
{"bond": "C10:C11", "length_angstrom": 1.396}
{"bond": "C11:C12", "length_angstrom": 1.390}
{"bond": "C12-O13", "length_angstrom": 1.362}
{"bond": "O13-C14", "length_angstrom": 1.415}
{"bond": "C12:C15", "length_angstrom": 1.397}
{"bond": "C15:C16", "length_angstrom": 1.382}
{"bond": "C16:C9", "length_angstrom": 1.399}

{"angle": "C1-C2-C3", "value_degrees": 178.8}
{"angle": "C2-C3-C4", "value_degrees": 177.4}
{"angle": "C3-C4-N5", "value_degrees": 126.4}
{"angle": "C4-N5-C6", "value_degrees": 121.2}
{"angle": "N5-C6-O7", "value_degrees": 122.4}
{"angle": "N5-C6-C8", "value_degrees": 113.9}
{"angle": "O7-C6-C8", "value_degrees": 123.7}
{"angle": "C6-C8-C9", "value_degrees": 108.6}
{"angle": "C8-C9-C10", "value_degrees": 121.5}
{"angle": "C8-C9-C16", "value_degrees": 120.0}
{"angle": "C10-C9-C16", "value_degrees": 118.4}
{"angle": "C9-C10-C11", "value_degrees": 121.4}
{"angle": "C10-C11-C12", "value_degrees": 119.3}
{"angle": "C11-C12-O13", "value_degrees": 124.5}

C=Cc1csc2c1CCC2:

{"bond": "C1=C2", "length_angstrom": 1.338}
{"bond": "C2-C3", "length_angstrom": 1.458}
{"bond": "C3:C4", "length_angstrom": 1.376}
{"bond": "C4:S5", "length_angstrom": 1.717}
{"bond": "S5:C6", "length_angstrom": 1.711}
{"bond": "C6:C7", "length_angstrom": 1.362}
{"bond": "C7-C8", "length_angstrom": 1.504}
{"bond": "C8-C9", "length_angstrom": 1.547}
{"bond": "C9-C10", "length_angstrom": 1.547}
{"bond": "C7:C3", "length_angstrom": 1.432}
{"bond": "C10-C6", "length_angstrom": 1.498}

{"angle": "C1-C2-C3", "value_degrees": 126.0}
{"angle": "C2-C3-C4", "value_degrees": 122.1}
{"angle": "C2-C3-C7", "value_degrees": 127.6}
{"angle": "C4-C3-C7", "value_degrees": 110.3}
{"angle": "C3-C4-S5", "value_degrees": 113.2}
{"angle": "C4-S5-C6", "value_degrees": 91.0}
{"angle": "S5-C6-C7", "value_degrees": 112.3}
{"angle": "S5-C6-C10", "value_degrees": 134.1}
{"angle": "C7-C6-C10", "value_degrees": 113.5}
{"angle": "C6-C7-C8", "value_degrees": 110.3}
{"angle": "C6-C7-C3", "value_degrees": 113.2}
{"angle": "C8-C7-C3", "value_degrees": 136.5}
{"angle": "C7-C8-C9", "value_degrees": 102.4}
{"angle": "C8-C9-C10", "value_degrees": 106.7}